Geometry, calculated (gas phase, Å, at the energy minimum)

[N-]=[N+]=NC(=O)C[C@@H](O)CCN, C5H10N4O2:

21
[N-]=[N+]=NC(=O)C[C@@H](O)CCN C5H10N4O2
N -1.5170 -4.9344 -0.9006
H -0.6091 -0.3543 -1.6268
H 1.6045 1.4615 0.8640
O -0.1024 -2.8880 1.2170
H -1.3305 0.6621 0.8648
O -1.5259 0.1006 0.0989
H -0.8909 2.9540 1.1042
H -0.4552 2.0582 -1.3085
H 1.1216 1.3307 -1.5690
C 0.8284 2.0792 0.4130
H 1.2987 3.0308 0.1477
H 0.9459 -0.6188 0.9853
N -0.2459 2.2331 1.4039
C 0.0147 -2.3043 0.1709
C 0.3017 1.4158 -0.8521
N -0.4257 -2.8385 -1.0794
C 0.6448 -0.9529 -0.0050
N -0.9929 -3.9418 -0.9390
H 1.5325 -1.0629 -0.6328
C -0.3274 0.0380 -0.6495
H 0.1300 2.5318 2.2932

Rotational constants (GHz): 2.875, 0.498, 0.485

[N-]=[N+]=NC(=O)C[C@@H](O)Cc1ccccc1, C10H11N3O2:

26
[N-]=[N+]=NC(=O)C[C@@H](O)Cc1ccccc1 C10H11N3O2
C -1.6618 1.9935 -1.9820
H -1.9951 -0.1217 -1.8742
C -1.0321 3.0647 0.0753
C 1.0605 -0.9130 0.7446
H 1.0976 -0.7973 1.8312
H -2.3534 -1.2111 0.4717
H 1.1820 0.0820 0.3141
N 4.4435 -1.7866 0.2115
C -1.4282 0.6744 0.0368
C 2.2325 -1.7549 0.3345
N 5.3785 -2.3440 -0.0601
O -0.4554 -2.7867 0.9796
H -1.4384 -0.5329 1.8092
C -1.4462 -0.6620 0.7254
H -1.8914 2.0491 -3.0369
C -0.2643 -1.5404 0.3369
H -0.7690 3.9555 0.6283
C -1.3164 3.1458 -1.2825
N 3.4630 -1.0792 0.5409
H -1.2747 4.0984 -1.7909
O 2.1612 -2.8772 -0.1136
H -0.2653 -1.6755 -0.7506
H -0.8678 1.7789 1.7857
C -1.0875 1.8364 0.7272
C -1.7175 0.7699 -1.3258
H 0.2457 -3.3662 0.6638

Rotational constants (GHz): 1.041, 0.292, 0.254

[N-]=[N+]=NC[C@@H](O)CC(N)=O, C4H8N4O2:

18
[N-]=[N+]=NC[C@@H](O)CC(N)=O C4H8N4O2
H -2.1316 1.5204 0.7218
C -1.6382 0.5621 0.5562
H -1.7316 -0.0413 1.4621
N -3.4403 -0.3290 -0.5089
H 0.5665 -1.0523 1.0154
H 0.1145 -1.1019 -0.6929
C 0.5911 -0.4934 0.0761
N -4.5516 -0.5577 -0.5345
N -2.2270 -0.1389 -0.5992
H 1.2671 1.6416 1.1930
C 2.0406 -0.2322 -0.2690
O 0.3180 1.5483 1.3554
H 3.6345 -1.0881 -1.1970
C -0.1742 0.8106 0.2610
O 2.6237 0.7850 0.0784
N 2.6636 -1.2051 -0.9714
H -0.1021 1.3942 -0.6640
H 2.1769 -2.0223 -1.2827

Rotational constants (GHz): 2.945, 0.594, 0.507

C#CC/C(=N/CBr)OC, C6H8BrNO:

17
C#CC/C(=N/CBr)OC C6H8BrNO
C 1.0148 1.9708 -1.5453
H -0.2199 -2.2935 -1.5995
H -0.8883 -1.9759 0.0158
H 1.1630 3.0385 -1.6319
C 0.0976 0.0309 1.4820
H 0.4607 0.8429 2.1062
H -3.5291 -0.5496 2.1249
C -1.3226 -0.2056 1.7403
C 0.3643 0.4418 0.0556
H 0.2466 1.6167 -2.2270
O 0.1339 -0.4295 -0.9419
C -2.4953 -0.3939 1.9399
Br 2.6888 1.1934 -2.2246
C -0.0389 -1.8151 -0.6438
H 0.8689 -2.2255 -0.2043
H 0.6688 -0.8651 1.7304
N 0.7867 1.6186 -0.1769

Rotational constants (GHz): 2.997, 0.494, 0.454

C#CC/C(=N\CC(=O)O)OC, C7H9NO3:

20
C#CC/C(=N\CC(=O)O)OC C7H9NO3
C 0.3814 -1.3367 0.6880
H 1.5285 2.2677 -0.4837
C 1.1986 2.0232 -1.4906
C 1.6810 -1.8952 1.2505
C -1.7615 -0.0294 -0.7404
H 2.4535 -0.4364 0.4094
H -3.4017 0.6667 2.5339
C -0.3150 0.4044 -0.7241
H 1.8795 1.2952 -1.9258
O -0.1322 1.5042 -1.4632
H -0.2719 -1.1210 1.5352
O 1.7164 -2.8954 1.9105
H 1.1475 2.9142 -2.1051
N 0.6420 -0.1526 -0.1082
H -1.8112 -1.0980 -0.9539
O 2.7708 -1.1804 0.9532
C -2.4134 0.2419 0.5398
C -2.9339 0.4672 1.6019
H -0.0853 -2.1397 0.1133
H -2.2732 0.5001 -1.5407

Rotational constants (GHz): 1.327, 0.751, 0.520

C#CC/C(=N/CC)OC, C7H11NO:

20
C#CC/C(=N/CC)OC C7H11NO
H 2.0354 -0.9353 -2.3438
H -1.4304 3.9636 -0.0943
C 0.2371 -0.1550 0.2622
H -2.3673 2.6954 0.7060
C -1.0223 -3.4402 0.0489
H -1.5817 -4.2424 -0.3635
H -0.9499 1.7365 -1.1192
N -0.4237 0.8300 0.6983
C 0.3487 -1.4070 1.0996
H 2.6440 -1.0860 -0.6872
H 1.3930 -1.6951 1.2290
H -0.0538 -1.1546 2.0769
H -0.9279 3.3454 1.4848
C -1.3613 3.0697 0.5249
C -0.5171 2.0101 -0.1537
H 0.4847 2.3937 -0.3640
H 1.3134 -2.1332 -1.2537
O 0.8209 -0.1257 -0.9645
C -0.3980 -2.5288 0.5296
C 1.7558 -1.1413 -1.3163

Rotational constants (GHz): 2.669, 0.927, 0.768